Geometry of C=C[C@H](S)O/C=C/SC, C6H10OS2, computed (isolated molecules, Å, at the energy minimum)

19
C=C[C@H](S)O/C=C/SC
C -2.353 2.531 1.134
C -1.082 2.260 1.421
C -0.298 1.140 0.818
S 1.163 1.796 -0.061
O -1.143 0.379 -0.010
C -0.724 -0.858 -0.373
C 0.424 -1.467 -0.054
S 0.664 -3.141 -0.517
C 2.103 -2.955 -1.591
H -2.914 1.925 0.439
H -2.850 3.368 1.600
H -0.524 2.872 2.117
H 0.120 0.505 1.603
H 0.501 2.797 -0.652
H -1.470 -1.352 -0.979
H 1.206 -0.993 0.522
H 1.854 -2.356 -2.463
H 2.395 -3.954 -1.907
H 2.927 -2.498 -1.048

Rotational constants (GHz): 2.386, 0.529, 0.454